A distorted molecule: computed positions (Å), relaxed positions (Å), forces (kJ/mol/Å, ±0.9) and work on the way back, half of force times distance (kJ/mol); atoms in the order of the SMILES, hydrogens last

[N-]=[N+]=N/C=C/Cc1ccccc1

{"atoms": ["N", "N", "N", "C", "C", "C", "C", "C", "C", "C", "C", "C", "H", "H", "H", "H", "H", "H", "H", "H", "H"],
 "positions": [[2.589, 0.116, 4.074], [2.143, 1.037, 3.252], [1.489, 1.822, 2.431], [0.795, 1.191, 1.297], [0.42, 1.978, 0.429], [-0.298, 1.732, -0.838], [-0.505, 0.283, -0.909], [0.444, -0.707, -1.499], [0.241, -1.965, -1.556], [-0.76, -2.535, -1.015], [-1.683, -1.827, -0.294], [-1.622, -0.447, -0.23], [0.766, 0.17, 1.41], [0.553, 3.103, 0.412], [0.192, 2.103, -1.697], [-1.35, 2.12, -0.748], [1.315, 0.024, -2.011], [1.055, -2.653, -2.196], [-0.86, -3.71, -1.123], [-2.749, -2.428, 0.246], [-2.252, 0.159, 0.27]],
 "relaxed_positions": [[2.55, 0.326, 4.043], [2.111, 0.992, 3.235], [1.689, 1.829, 2.431], [0.956, 1.301, 1.34], [0.455, 2.119, 0.416], [-0.337, 1.668, -0.78], [-0.525, 0.179, -0.865], [0.412, -0.619, -1.52], [0.262, -2.001, -1.564], [-0.83, -2.603, -0.95], [-1.77, -1.816, -0.295], [-1.616, -0.434, -0.254], [0.828, 0.225, 1.299], [0.624, 3.184, 0.526], [0.163, 2.026, -1.684], [-1.311, 2.16, -0.76], [1.265, -0.152, -1.998], [0.997, -2.605, -2.079], [-0.95, -3.677, -0.985], [-2.624, -2.277, 0.181], [-2.35, 0.175, 0.259]],
 "forces": [[-289.7, 687.5, -571.9], [22.2, -491.9, 253.5], [210.3, -192.8, 260.9], [362.2, -165.7, 634.6], [-210.7, 714.2, -581.3], [-230.7, -183.5, 111.0], [-90.4, -648.4, -7.4], [153.3, 1206.0, -51.0], [698.0, -453.5, -506.1], [-495.9, -668.2, 237.6], [-432.4, -106.0, 196.1], [417.0, 77.0, -266.9], [-46.4, -212.9, -38.2], [47.3, -135.1, 119.7], [51.6, 60.9, -75.5], [104.3, 37.2, -25.1], [-169.9, -282.2, 101.6], [-212.0, 178.6, 175.5], [0.8, 254.1, 35.2], [350.1, 183.7, -165.1], [-238.9, 140.7, 162.7]],
 "work": [[86.7], [8.6], [20.4], [33.7], [50.4], [13.6], [34.5], [51.1], [17.5], [47.8], [18.1], [5.0], [-5.2], [3.0], [-3.6], [2.9], [29.7], [20.7], [6.6], [41.1], [11.9]]}

Sum of the work: 494.6 kJ/mol. Energy above the relaxed shape: 533.3 kJ/mol